Calculated enthalpies of isomers (gas phase, 298.15 K, ±0.9 kJ/mol)

C5H10FNO:

isomer	ΔH relative to the lowest isomer listed (kJ/mol)
C/N=C(/CO)CCF	0
C/N=C(\CO)CCF	9

C11H9NO3:

isomer	ΔH relative to the lowest isomer listed (kJ/mol)
C#CC[C@H]1O[C@@H]1c1ccc([N+](=O)[O-])cc1	0
C#CC[C@H]1O[C@H]1c1ccc([N+](=O)[O-])cc1	2